**Calculated reaction energies (gas phase, 298.15 K, ±0.5 to 1.2 kcal/mol)**

reaction	type	heat of reaction (kcal/mol)	ΔG (kcal/mol)
Nc1csnn1 + O[N+](=O)[O-] (nitric acid) -> Nc1nnsc1[N+](=O)[O-] + O (water)	nitration of the aromatic ring with nitric acid	-26.0	-24.6
Nc1csnn1 + ClCl (chlorine) -> Nc1nnsc1Cl + Cl (hydrogen chloride)	chlorination of the aromatic ring	-24.2	-23.9
Nc1n[nH]c(CC(O)CO)n1 + ClCl (chlorine) -> Nc1n[nH]c(CC(O)C(O)Cl)n1 + Cl (hydrogen chloride)	chlorination of a saturated carbon	-33.7	-32.5
Nc1n[nH]c(CC(O)CO)n1 -> Nc1n[nH]c(CC(O)C=O)n1 + [H][H] (hydrogen)	loss of hydrogen from the alcohol	20.1	11.2
Nc1n[nH]c(CC(O)CO)n1 + ClCl (chlorine) -> Nc1n[nH]c(C(Cl)C(O)CO)n1 + Cl (hydrogen chloride)	chlorination of a saturated carbon	-26.9	-25.8
Nc1n[nH]c(CC(O)CO)n1 -> Nc1n[nH]c(CC(=O)CO)n1 + [H][H] (hydrogen)	loss of hydrogen from the alcohol	17.5	8.6
Nc1nc(F)sc1CN(Cc1ccccc1)C(=O)O + C (methane) -> CN(Cc1sc(F)nc1N)C(=O)O + Cc1ccccc1 (toluene)	exchange of groups with methane	4.8	0.5
Nc1nc(F)sc1CN(Cc1ccccc1)C(=O)O + O[N+](=O)[O-] (nitric acid) -> Nc1nc(F)sc1CN(Cc1ccccc1[N+](=O)[O-])C(=O)O + O (water)	nitration of the aromatic ring with nitric acid	-28.4	-26.3
Nc1nc(F)sc1CN(Cc1ccccc1)C(=O)O + ClCl (chlorine) -> Nc1nc(F)sc1CN(Cc1ccccc1Cl)C(=O)O + Cl (hydrogen chloride)	chlorination of the aromatic ring	-29.2	-28.2
Nc1nc(F)sc1CN(Cc1ccccc1)C(=O)O + C (methane) -> CN(Cc1ccccc1)C(=O)O + Cc1sc(F)nc1N	exchange of groups with methane	8.5	3.3
Nc1ncc(C#CC2(OC(F)(F)F)OCSC(CCO)C2O)s1 + C (methane) -> C#CC1(OC(F)(F)F)OCSC(CCO)C1O + Cc1cnc(N)s1	exchange of groups with methane	9.5	6.0
Nc1ncc(C#CC2(OC(F)(F)F)OCSC(CCO)C2O)s1 -> Nc1ncc(C#CC2(OC(F)(F)F)C=C(CCO)SCO2)s1 + O (water)	loss of water	8.9	-2.7
Nc1ncc(C#CC2(OC(F)(F)F)OCSC(CCO)C2O)s1 + C (methane) -> C#Cc1cnc(N)s1 + CC1(OC(F)(F)F)OCSC(CCO)C1O	exchange of groups with methane	-0.9	-3.3
Nc1ncc(C=NO)[nH]1 + C (methane) -> C=NO + Cc1cnc(N)[nH]1	exchange of groups with methane	12.3	9.8
Nc1ncc(C=NO)[nH]1 + O[N+](=O)[O-] (nitric acid) -> Nc1nc([N+](=O)[O-])c(C=NO)[nH]1 + O (water)	nitration of the aromatic ring with nitric acid	-27.5	-26.1
Nc1ncc(C=NO)[nH]1 + [H][H] (hydrogen) -> Nc1ncc(CNO)[nH]1	hydrogenation of the C=N bond	-9.9	-1.6
Nc1ncc(C=NO)[nH]1 + ClCl (chlorine) -> Nc1nc(Cl)c(C=NO)[nH]1 + Cl (hydrogen chloride)	chlorination of the aromatic ring	-28.5	-28.0
Nc1ncc(F)s1 + O[N+](=O)[O-] (nitric acid) -> Nc1nc([N+](=O)[O-])c(F)s1 + O (water)	nitration of the aromatic ring with nitric acid	-23.3	-22.1
Nc1ncc(F)s1 + ClCl (chlorine) -> Nc1nc(Cl)c(F)s1 + Cl (hydrogen chloride)	chlorination of the aromatic ring	-26.4	-26.0
Nc1nccc(NO)n1 + ClCl (chlorine) -> Nc1nc(Cl)cc(NO)n1 + Cl (hydrogen chloride)	chlorination of the aromatic ring	-31.3	-30.9
Nc1nccc(NO)n1 + ClCl (chlorine) -> Nc1ncc(Cl)c(NO)n1 + Cl (hydrogen chloride)	chlorination of the aromatic ring	-27.0	-26.4
Nc1nccc(NO)n1 + O[N+](=O)[O-] (nitric acid) -> Nc1ncc([N+](=O)[O-])c(NO)n1 + O (water)	nitration of the aromatic ring with nitric acid	-31.1	-30.1
Nc1nccc(NO)n1 + O[N+](=O)[O-] (nitric acid) -> Nc1nc(NO)cc([N+](=O)[O-])n1 + O (water)	nitration of the aromatic ring with nitric acid	-28.2	-27.0
Nc1ncccc1NO + ClCl (chlorine) -> Nc1nc(Cl)ccc1NO + Cl (hydrogen chloride)	chlorination of the aromatic ring	-30.5	-30.1
Nc1ncccc1NO + O[N+](=O)[O-] (nitric acid) -> Nc1nc([N+](=O)[O-])ccc1NO + O (water)	nitration of the aromatic ring with nitric acid	-30.3	-28.9
Nc1ncccc1NO + ClCl (chlorine) -> Nc1ncc(Cl)cc1NO + Cl (hydrogen chloride)	chlorination of the aromatic ring	-28.4	-28.0
Nc1ncccc1NO + O[N+](=O)[O-] (nitric acid) -> Nc1nccc([N+](=O)[O-])c1NO + O (water)	nitration of the aromatic ring with nitric acid	-25.6	-24.5
Nc1nccnc1Cl + ClCl (chlorine) -> Nc1ncc(Cl)nc1Cl + Cl (hydrogen chloride)	chlorination of the aromatic ring	-28.5	-28.1
Nc1nccnc1Cl + ClCl (chlorine) -> Nc1nc(Cl)cnc1Cl + Cl (hydrogen chloride)	chlorination of the aromatic ring	-29.5	-29.1
Nc1nccnc1Cl + O[N+](=O)[O-] (nitric acid) -> Nc1nc([N+](=O)[O-])cnc1Cl + O (water)	nitration of the aromatic ring with nitric acid	-26.5	-25.4
Nc1nccnc1Cl + O[N+](=O)[O-] (nitric acid) -> Nc1ncc([N+](=O)[O-])nc1Cl + O (water)	nitration of the aromatic ring with nitric acid	-27.2	-26.3
Nc1ncn[nH]1 + O[N+](=O)[O-] (nitric acid) -> Nc1nc([N+](=O)[O-])n[nH]1 + O (water)	nitration of the aromatic ring with nitric acid	-22.7	-21.6
Nc1ncn[nH]1 + ClCl (chlorine) -> Nc1nc(Cl)n[nH]1 + Cl (hydrogen chloride)	chlorination of the aromatic ring	-27.1	-26.6
Nc1ncnc(NO)n1 + ClCl (chlorine) -> Nc1nc(Cl)nc(NO)n1 + Cl (hydrogen chloride)	chlorination of the aromatic ring	-30.6	-29.9
Nc1ncnc(NO)n1 + O[N+](=O)[O-] (nitric acid) -> Nc1nc(NO)nc([N+](=O)[O-])n1 + O (water)	nitration of the aromatic ring with nitric acid	-24.4	-22.5